## Tautomeric equilibria, calculated (gas phase, 298.15 K, ±0.5 kcal/mol)

tautomer A,tautomer B,ΔH (A to B) (kcal/mol),ΔG (A to B) (kcal/mol)
NCOC(=O)CP(=O)(O)O,NCOC(O)=CP(=O)(O)O,16.2,16.4